Calculated conformers (isolated molecules, atoms numbered as in the SMILES, hydrogens last, ±0.004 eV)

CN(C)[C@H]1C[C@H]2O[C@@H](CC(=O)[C@H]3C[C@H]3S(C)(=O)=O)O[C@](C)(CF)[C@@H]21

conformer	shape	ΔE (eV)
1	C1-N2-C4-C5 -55°; O7-C8-C9-C10 -68°; C8-C9-C10-O11 -108°; C9-C10-C12-C13 171°; C13-C14-S15-C16 -2°; C5 on C6 equatorial; C9 on C8 equatorial; C21 on C20 equatorial; C22 on C20 axial; C4 on C24 equatorial	0.000
2	C1-N2-C4-C5 -173°; O7-C8-C9-C10 -63°; C8-C9-C10-O11 -112°; C9-C10-C12-C13 -175°; C13-C14-S15-C16 -52°; C5 on C6 equatorial; C9 on C8 equatorial; C21 on C20 equatorial; C22 on C20 axial; C4 on C24 equatorial	0.018
3	C1-N2-C4-C5 67°; O7-C8-C9-C10 -69°; C8-C9-C10-O11 -17°; C9-C10-C12-C13 35°; C13-C14-S15-C16 149°; C5 on C6 equatorial; C9 on C8 equatorial; C21 on C20 equatorial; C22 on C20 axial; C4 on C24 equatorial	0.020
4	C1-N2-C4-C5 71°; O7-C8-C9-C10 60°; C8-C9-C10-O11 -108°; C9-C10-C12-C13 165°; C13-C14-S15-C16 59°; C5 on C6 equatorial; C9 on C8 equatorial; C21 on C20 equatorial; C22 on C20 axial; C4 on C24 equatorial	0.071
5	C1-N2-C4-C5 -172°; O7-C8-C9-C10 -73°; C8-C9-C10-O11 -26°; C9-C10-C12-C13 178°; C13-C14-S15-C16 140°; C5 on C6 equatorial; C9 on C8 equatorial; C21 on C20 equatorial; C22 on C20 axial; C4 on C24 equatorial	0.097

CN(C)[C@H]1C[C@H]2O[C@@H](CC(=O)[C@@H]3C[C@@H]3S(C)(=O)=O)O[C@](C)(CF)[C@@H]21

conformer	shape	ΔE (eV)
1	C1-N2-C4-C5 64°; O7-C8-C9-C10 -177°; C8-C9-C10-O11 85°; C9-C10-C12-C13 -32°; C13-C14-S15-C16 -149°; C5 on C6 equatorial; C9 on C8 equatorial; C21 on C20 equatorial; C22 on C20 axial; C4 on C24 equatorial	0.000
2	C1-N2-C4-C5 -55°; O7-C8-C9-C10 -162°; C8-C9-C10-O11 123°; C9-C10-C12-C13 -176°; C13-C14-S15-C16 118°; C5 on C6 equatorial; C9 on C8 equatorial; C21 on C20 equatorial; C22 on C20 axial; C4 on C24 equatorial	0.013
3	C1-N2-C4-C5 72°; O7-C8-C9-C10 87°; C8-C9-C10-O11 120°; C9-C10-C12-C13 -35°; C13-C14-S15-C16 -149°; C5 on C6 equatorial; C9 on C8 equatorial; C21 on C20 equatorial; C22 on C20 axial; C4 on C24 equatorial	0.059
4	C1-N2-C4-C5 72°; O7-C8-C9-C10 -179°; C8-C9-C10-O11 -149°; C9-C10-C12-C13 145°; C13-C14-S15-C16 81°; C5 on C6 equatorial; C9 on C8 equatorial; C21 on C20 equatorial; C22 on C20 axial; C4 on C24 equatorial	0.091
5	C1-N2-C4-C5 -64°; O7-C8-C9-C10 -178°; C8-C9-C10-O11 -155°; C9-C10-C12-C13 145°; C13-C14-S15-C16 81°; C5 on C6 equatorial; C9 on C8 equatorial; C21 on C20 equatorial; C22 on C20 axial; C4 on C24 equatorial	0.102

CN(C)[C@H]1C[C@@H]2O[C@H](CC(=O)[C@H]3C[C@H]3S(C)(=O)=O)O[C@](C)(CF)[C@H]12

conformer	shape	ΔE (eV)
1	C1-N2-C4-C5 78°; O7-C8-C9-C10 171°; C8-C9-C10-O11 -126°; C9-C10-C12-C13 175°; C13-C14-S15-C16 -119°; C5 on C6 axial; C9 on C8 equatorial; C21 on C20 axial; C22 on C20 equatorial; C4 on C24 axial	0.000
2	C1-N2-C4-C5 -173°; O7-C8-C9-C10 -170°; C8-C9-C10-O11 141°; C9-C10-C12-C13 -178°; C13-C14-S15-C16 -5°; C5 on C6 axial; C9 on C8 equatorial; C21 on C20 axial; C22 on C20 equatorial; C4 on C24 axial	0.027
3	C1-N2-C4-C5 -55°; O7-C8-C9-C10 -58°; C8-C9-C10-O11 -11°; C9-C10-C12-C13 32°; C13-C14-S15-C16 147°; C5 on C6 axial; C9 on C8 equatorial; C21 on C20 axial; C22 on C20 equatorial; C4 on C24 axial	0.044
4	C1-N2-C4-C5 69°; O7-C8-C9-C10 124°; C8-C9-C10-O11 1°; C9-C10-C12-C13 -152°; C13-C14-S15-C16 -79°; C5 on C6 axial; C9 on C8 equatorial; C21 on C20 axial; C22 on C20 equatorial; C4 on C24 axial	0.092
5	C1-N2-C4-C5 -173°; O7-C8-C9-C10 -55°; C8-C9-C10-O11 -19°; C9-C10-C12-C13 31°; C13-C14-S15-C16 147°; C5 on C6 axial; C9 on C8 equatorial; C21 on C20 axial; C22 on C20 equatorial; C4 on C24 axial	0.162